# Calculated enthalpies of homolysis (isolated molecules, 298.15 K, ±0.4 kcal/mol)

## COC[SiH2]C

{"bond": "C-O", "radicals_formed": "[CH3] (methyl radical) + C[SiH2]C[O]", "enthalpy_of_homolysis_kcal_per_mol": 75.4}
{"bond": "C-O", "radicals_formed": "C[O] (methoxy radical) + [CH2][SiH2]C", "enthalpy_of_homolysis_kcal_per_mol": 79.1}
{"bond": "C-Si", "radicals_formed": "[CH2]OC + C[SiH2]", "enthalpy_of_homolysis_kcal_per_mol": 80.7}
{"bond": "C-Si", "radicals_formed": "COC[SiH2] + [CH3] (methyl radical)", "enthalpy_of_homolysis_kcal_per_mol": 91.0}
{"bond": "C-H", "radicals_formed": "[CH2]OC[SiH2]C + [H] (hydrogen atom)", "enthalpy_of_homolysis_kcal_per_mol": 96.3}
{"bond": "C-H", "radicals_formed": "CO[CH][SiH2]C + [H] (hydrogen atom)", "enthalpy_of_homolysis_kcal_per_mol": 90.0}
{"bond": "Si-H", "radicals_formed": "COC[SiH]C + [H] (hydrogen atom)", "enthalpy_of_homolysis_kcal_per_mol": 93.6}
{"bond": "C-H", "radicals_formed": "[CH2][SiH2]COC + [H] (hydrogen atom)", "enthalpy_of_homolysis_kcal_per_mol": 101.5}

## COC[SiH2]C(C)=O

{"bond": "C-O", "radicals_formed": "[CH3] (methyl radical) + CC(=O)[SiH2]C[O]", "enthalpy_of_homolysis_kcal_per_mol": 76.5}
{"bond": "C-O", "radicals_formed": "C[O] (methoxy radical) + [CH2][SiH2]C(C)=O", "enthalpy_of_homolysis_kcal_per_mol": 78.7}
{"bond": "C-Si", "radicals_formed": "[CH2]OC + CC(=O)[SiH2]", "enthalpy_of_homolysis_kcal_per_mol": 77.9}
{"bond": "C-Si", "radicals_formed": "COC[SiH2] + C[C]=O (acetyl radical)", "enthalpy_of_homolysis_kcal_per_mol": 72.8}
{"bond": "C-C", "radicals_formed": "COC[SiH2][C]=O + [CH3] (methyl radical)", "enthalpy_of_homolysis_kcal_per_mol": 76.5}
{"bond": "C-H", "radicals_formed": "[CH2]OC[SiH2]C(C)=O + [H] (hydrogen atom)", "enthalpy_of_homolysis_kcal_per_mol": 96.8}
{"bond": "C-H", "radicals_formed": "CO[CH][SiH2]C(C)=O + [H] (hydrogen atom)", "enthalpy_of_homolysis_kcal_per_mol": 89.8}
{"bond": "Si-H", "radicals_formed": "COC[SiH]C(C)=O + [H] (hydrogen atom)", "enthalpy_of_homolysis_kcal_per_mol": 90.5}
{"bond": "C-H", "radicals_formed": "[CH2]C(=O)[SiH2]COC + [H] (hydrogen atom)", "enthalpy_of_homolysis_kcal_per_mol": 94.8}

## COC[SiH2]C(N)=O

{"bond": "C-O", "radicals_formed": "[CH3] (methyl radical) + NC(=O)[SiH2]C[O]", "enthalpy_of_homolysis_kcal_per_mol": 75.8}
{"bond": "C-O", "radicals_formed": "C[O] (methoxy radical) + [CH2][SiH2]C(N)=O", "enthalpy_of_homolysis_kcal_per_mol": 80.6}
{"bond": "C-Si", "radicals_formed": "[CH2]OC + NC(=O)[SiH2]", "enthalpy_of_homolysis_kcal_per_mol": 81.3}
{"bond": "C-Si", "radicals_formed": "COC[SiH2] + N[C]=O", "enthalpy_of_homolysis_kcal_per_mol": 80.4}
{"bond": "C-N", "radicals_formed": "COC[SiH2][C]=O + [NH2] (amino radical)", "enthalpy_of_homolysis_kcal_per_mol": 94.4}
{"bond": "C-H", "radicals_formed": "[CH2]OC[SiH2]C(N)=O + [H] (hydrogen atom)", "enthalpy_of_homolysis_kcal_per_mol": 97.2}
{"bond": "C-H", "radicals_formed": "CO[CH][SiH2]C(N)=O + [H] (hydrogen atom)", "enthalpy_of_homolysis_kcal_per_mol": 90.5}
{"bond": "Si-H", "radicals_formed": "COC[SiH]C(N)=O + [H] (hydrogen atom)", "enthalpy_of_homolysis_kcal_per_mol": 91.6}
{"bond": "N-H", "radicals_formed": "COC[SiH2]C([NH])=O + [H] (hydrogen atom)", "enthalpy_of_homolysis_kcal_per_mol": 106.8}

## COC[SiH2]CNC(C)=O

{"bond": "C-O", "radicals_formed": "[CH3] (methyl radical) + CC(=O)NC[SiH2]C[O]", "enthalpy_of_homolysis_kcal_per_mol": 75.6}
{"bond": "C-O", "radicals_formed": "C[O] (methoxy radical) + [CH2][SiH2]CNC(C)=O", "enthalpy_of_homolysis_kcal_per_mol": 80.5}
{"bond": "C-Si", "radicals_formed": "[CH2]OC + CC(=O)NC[SiH2]", "enthalpy_of_homolysis_kcal_per_mol": 82.9}
{"bond": "C-Si", "radicals_formed": "COC[SiH2] + [CH2]NC(C)=O", "enthalpy_of_homolysis_kcal_per_mol": 81.4}
{"bond": "C-N", "radicals_formed": "[CH2][SiH2]COC + CC([NH])=O", "enthalpy_of_homolysis_kcal_per_mol": 92.5}
{"bond": "C-N", "radicals_formed": "COC[SiH2]C[NH] + C[C]=O (acetyl radical)", "enthalpy_of_homolysis_kcal_per_mol": 94.6}
{"bond": "C-C", "radicals_formed": "COC[SiH2]CN[C]=O + [CH3] (methyl radical)", "enthalpy_of_homolysis_kcal_per_mol": 88.1}
{"bond": "C-H", "radicals_formed": "[CH2]OC[SiH2]CNC(C)=O + [H] (hydrogen atom)", "enthalpy_of_homolysis_kcal_per_mol": 97.1}
{"bond": "C-H", "radicals_formed": "CO[CH][SiH2]CNC(C)=O + [H] (hydrogen atom)", "enthalpy_of_homolysis_kcal_per_mol": 90.6}
{"bond": "Si-H", "radicals_formed": "COC[SiH]CNC(C)=O + [H] (hydrogen atom)", "enthalpy_of_homolysis_kcal_per_mol": 93.4}
{"bond": "C-H", "radicals_formed": "COC[SiH2][CH]NC(C)=O + [H] (hydrogen atom)", "enthalpy_of_homolysis_kcal_per_mol": 87.0}
{"bond": "N-H", "radicals_formed": "COC[SiH2]C[N]C(C)=O + [H] (hydrogen atom)", "enthalpy_of_homolysis_kcal_per_mol": 102.2}
{"bond": "C-H", "radicals_formed": "[CH2]C(=O)NC[SiH2]COC + [H] (hydrogen atom)", "enthalpy_of_homolysis_kcal_per_mol": 100.2}